# Acidities, computed (gas phase, 298.15 K, ±2 kJ/mol)

## CC(=O)c1ccc(Br)[nH]1

ion formed,atom,deprotonation enthalpy (kJ/mol)
CC(=O)c1ccc(Br)[n-]1,N,1403.3
[CH2-]C(=O)c1ccc(Br)[nH]1,C,1498.9

## CSC1CCC(=O)C(S)C1

ion formed,atom,deprotonation enthalpy (kJ/mol)
CSC1CCC(=O)C([S-])C1,S,1416.0
CSC1CCC(=O)[C-](S)C1,C,1471.7
CSC1C[CH-]C(=O)C(S)C1,C,1481.2